One bond to hydrogen stretched or pressed: calculated positions (pm) and forces (nN, ±0.014); atoms in the order of the SMILES, hydrogens last

molecule,bond,relaxed length (pm),length (pm),"force on H, away from its neighbour (nN)",energy above the relaxed shape (zJ)
C=C[C@H]1CC[C@H]1c1ccco1,C1–H13,108.1,99.5,6.217,25

# C=C[C@H]1CC[C@H]1c1ccco1

atom,x (pm),y (pm),z (pm),Fx (nN),Fy (nN),Fz (nN)
C1,190.1,235.0,80.6,2.417,-4.023,-3.669
C2,115.0,147.2,13.9,0.159,-0.077,-0.077
C3,-33.1,140.5,22.8,0.011,0.029,0.017
C4,-116.6,142.4,-107.6,-0.056,0.029,0.041
C5,-211.3,37.6,-45.3,0.073,0.027,-0.006
C6,-101.3,3.8,59.0,-0.039,0.043,0.005
C7,-21.4,-116.6,27.9,0.037,-0.046,-0.040
C8,32.8,-214.0,105.4,-0.026,0.024,-0.005
C9,103.7,-302.0,17.3,0.003,-0.026,-0.021
C10,87.2,-251.4,-107.1,-0.019,0.045,0.020
O11,11.3,-138.3,-103.1,0.016,-0.034,0.014
H12,297.7,236.5,70.4,0.035,-0.087,-0.073
H13,148.9,302.1,141.5,-2.566,4.187,3.813
H14,162.8,75.3,-51.9,-0.029,-0.021,-0.018
H15,-69.6,216.8,91.9,-0.016,-0.010,-0.002
H16,-158.9,238.1,-137.4,0.009,-0.017,0.004
H17,-60.2,100.3,-190.5,0.025,-0.019,-0.022
H18,-244.4,-43.9,-109.0,-0.015,-0.027,-0.012
H19,-297.5,83.7,2.6,-0.025,0.006,0.007
H20,-133.8,-4.1,162.6,0.001,-0.008,0.008
H21,23.1,-221.9,212.2,0.004,0.000,0.020
H22,158.5,-390.8,43.1,0.002,0.007,0.002
H23,120.4,-282.2,-204.5,0.001,-0.002,-0.006